Calculated conformers (gas phase, atoms numbered as in the SMILES, hydrogens last, from a machine-learned potential, ±0.1 kcal/mol):

**C#CCNC(=O)OCF**

conformer: shape | energy above the lowest (kcal/mol)
1: C2-C3-N4-C5 170°; C3-N4-C5-O6 -5°; N4-C5-O7-C8 -173°; C5-O7-C8-F9 86° | 0.00
2: C2-C3-N4-C5 78°; C3-N4-C5-O6 -167°; N4-C5-O7-C8 174°; C5-O7-C8-F9 -86° | 1.51
3: C2-C3-N4-C5 -178°; C3-N4-C5-O6 -174°; N4-C5-O7-C8 -175°; C5-O7-C8-F9 86° | 1.67
4: C2-C3-N4-C5 77°; C3-N4-C5-O6 -165°; N4-C5-O7-C8 -177°; C5-O7-C8-F9 86° | 1.76
5: C2-C3-N4-C5 -171°; C3-N4-C5-O6 6°; N4-C5-O7-C8 -179°; C5-O7-C8-F9 -178° | 2.31

15
C#CCNC(=O)OCF conformer 1, 0.00 kcal/mol
C 3.3582 -0.4941 1.9156
C 2.1715 -0.3844 1.7453
C 0.7367 -0.2287 1.5266
N 0.4665 -0.0083 0.1185
C -0.8025 -0.0504 -0.3294
O -1.7688 -0.3481 0.3263
O -0.8326 0.2649 -1.6621
C -2.1095 0.3935 -2.2057
F -2.5597 1.6698 -2.0033
H 4.4028 -0.5989 2.0736
H 0.3604 0.5998 2.1294
H 0.2062 -1.1244 1.8452
H 1.1817 0.3653 -0.4777
H -2.0068 0.2341 -3.2734
H -2.8040 -0.2901 -1.7287

15
C#CCNC(=O)OCF conformer 2, 1.51 kcal/mol
C -0.1436 -1.2380 2.8442
C 0.2065 -1.3818 1.7007
C 0.6073 -1.5596 0.3006
N -0.4098 -1.1503 -0.6498
C -0.6706 0.1411 -0.9763
O -1.6387 0.5205 -1.5819
O 0.3338 0.9580 -0.5396
C 0.2280 2.2887 -0.9481
F 0.8063 2.4299 -2.1781
H -0.4489 -1.1085 3.8527
H 1.5131 -0.9939 0.1028
H 0.8308 -2.6086 0.1169
H -1.1990 -1.7572 -0.7860
H -0.8124 2.5867 -1.0243
H 0.7973 2.8731 -0.2336

15
C#CCNC(=O)OCF conformer 3, 1.67 kcal/mol
C 0.6250 3.2094 2.0176
C 0.3115 2.3543 1.2307
C -0.0626 1.2984 0.2944
N 0.4108 0.0160 0.7925
C 0.2621 -1.1559 0.1402
O 0.5513 -2.2437 0.5672
O -0.2467 -0.9284 -1.1127
C -0.5378 -2.0806 -1.8442
F -1.7979 -2.5071 -1.5294
H 0.9021 3.9690 2.7057
H -1.1457 1.2896 0.1665
H 0.3792 1.4998 -0.6799
H 0.7155 -0.0536 1.7460
H -0.5271 -1.7915 -2.8894
H 0.1604 -2.8759 -1.6051

15
C#CCNC(=O)OCF conformer 4, 1.76 kcal/mol
C 0.8961 -1.5622 -2.4187
C -0.0569 -1.1715 -1.7949
C -1.2052 -0.7132 -1.0060
N -1.0334 -0.8967 0.4245
C -0.2563 -0.0973 1.2013
O 0.1116 -0.3619 2.3159
O 0.0053 1.0824 0.5636
C 0.8587 1.9472 1.2521
F 2.1542 1.6343 0.9531
H 1.7402 -1.8987 -2.9677
H -2.0962 -1.2619 -1.3052
H -1.3893 0.3390 -1.2005
H -1.1046 -1.8330 0.7832
H 0.6522 2.9430 0.8751
H 0.7235 1.8506 2.3242

**CC(C)c1cc([N+](=O)[O-])on1**

1: C1-C2-C4-C5 62°; C5-C6-N7-O8 -179° | 0.00
2: C1-C2-C4-C5 -118°; C5-C6-N7-O8 180° | 1.10

19
CC(C)c1cc([N+](=O)[O-])on1 conformer 1, 0.00 kcal/mol
C 0.7861 -2.1257 -0.0508
C -0.2172 -1.2655 0.7140
C -1.6468 -1.5391 0.2533
C 0.1139 0.1839 0.5571
C 0.1484 0.9633 -0.6358
C 0.5049 2.1788 -0.1710
N 0.7157 3.4162 -0.8818
O 1.0537 4.3906 -0.2348
O 0.5331 3.3687 -2.0903
O 0.6813 2.1985 1.1446
N 0.4263 0.9060 1.6079
H 1.8043 -1.9362 0.2848
H 0.5653 -3.1815 0.0970
H 0.7355 -1.9196 -1.1209
H -0.1358 -1.4830 1.7797
H -2.3629 -0.9322 0.8046
H -1.7588 -1.3185 -0.8091
H -1.8952 -2.5886 0.4042
H -0.0518 0.6839 -1.6527

19
CC(C)c1cc([N+](=O)[O-])on1 conformer 2, 1.10 kcal/mol
C 2.0297 0.3912 1.1613
C 0.5037 0.3432 1.2023
C 0.0103 -0.6028 2.2951
C -0.0496 -0.0553 -0.1348
C -0.9012 0.6922 -0.9946
C -1.0691 -0.1492 -2.0372
N -1.8286 0.0176 -3.2510
O -1.8192 -0.8952 -4.0569
O -2.4221 1.0819 -3.3590
O -0.4151 -1.2939 -1.8818
N 0.2401 -1.2272 -0.6540
H 2.4193 0.7348 2.1184
H 2.3845 1.0655 0.3831
H 2.4304 -0.6009 0.9595
H 0.1262 1.3467 1.4082
H 0.3713 -0.2707 3.2674
H 0.3819 -1.6101 2.1133
H -1.0775 -0.6420 2.3266
H -1.3149 1.6742 -0.8659